Enthalpies of homolysis of CC(=O)NN1CC1CC(=O)O, calculated (isolated molecules, 298.15 K, ±0.02 eV)

bond: radicals formed | enthalpy of homolysis (eV)
- N-N: CC([NH])=O + O=C(O)CC1C[N]1 | 3.019
- C-N: C[C]=O + [NH]N1CC1CC(=O)O | 3.525
- C-C: [CH3] + O=[C]NN1CC1CC(=O)O | 3.817
- N-H: CC(=O)[N]N1CC1CC(=O)O + [H] | 3.888
- C-C: [CH2]C1CN1NC(C)=O + O=[C]O | 3.992
- C-H: CC(=O)NN1CC1[CH]C(=O)O + [H] | 4.114
- C-C: CC(=O)NN1[CH]C1 + [CH2]C(=O)O | 4.132
- C-H: [CH2]C(=O)NN1CC1CC(=O)O + [H] | 4.263
- C-H: CC(=O)NN1[CH]C1CC(=O)O + [H] | 4.585
- C-H: CC(=O)NN1C[C]1CC(=O)O + [H] | 4.610
- C-O: CC(=O)NN1CC1C[C]=O + [OH] | 4.793
- O-H: CC(=O)NN1CC1CC([O])=O + [H] | 4.806